**Calculated bonds broken and formed (gas phase, 298.15 K, bond dissociation enthalpies in kJ/mol, from a machine-learned potential, ±2 kJ/mol)**

Cc1ccnc(C#N)c1 + hydrogen chloride (Cl) -> N#Cc1cc(Cl)ccn1 + methane (C): ΔH 30 kJ/mol
  broken: C-C in Cc1ccnc(C#N)c1 438, Cl-H in hydrogen chloride (Cl) 431
  formed: C-Cl in N#Cc1cc(Cl)ccn1 401, C-H in methane (C) 438